**Bonds broken and formed (calculated, isolated molecules, 298.15 K, bond dissociation enthalpies in kJ/mol, ±2 kJ/mol)**

CC(C)CCCCCC1CC1 + N (ammonia) → NCCC1CC1 + CCCC(C)C: ΔH 38.4 kJ/mol
  broken: C-C in CC(C)CCCCCC1CC1 371.9, N-H in N (ammonia) 448.6
  formed: C-N in NCCC1CC1 358.1, C-H in CCCC(C)C 424.0

CC(C)CCCCCCl + [H][H] (hydrogen) → CCCCC(C)C + CCl (chloromethane): ΔH -32.5 kJ/mol
  broken: C-C in CC(C)CCCCCCl 370.9, H-H in [H][H] (hydrogen) 435.4
  formed: C-H in CCCCC(C)C 424.0, C-H in CCl (chloromethane) 414.8